# Electron affinities of radicals, calculated (gas phase, 298.15 K, ±0.03 eV)

{"radical": "COC(=O)c1cccc(CC[O])c1C#CCl", "anion": "COC(=O)c1cccc(CC[O-])c1C#CCl", "electron_affinity_ev": 2.281}